Electron affinities of radicals, calculated (isolated molecules, 298.15 K, ±0.03 eV)

radical	anion	electron affinity (eV)
O=[N+]([O-])C=CC[S]	O=[N+]([O-])C=CC[S-]	2.819
COC[C](C(=O)NCC(C)=O)C(C)C	COC[C-](C(=O)NCC(C)=O)C(C)C	1.829
COCC(C(=O)[N]CC(C)=O)C(C)C	COCC(C(=O)[N-]CC(C)=O)C(C)C	3.180
COCC(C(=O)N[CH]C(C)=O)C(C)C	COCC(C(=O)N[CH-]C(C)=O)C(C)C	1.928
[CH2]C(=O)CNC(=O)C(COC)C(C)C	[CH2-]C(=O)CNC(=O)C(COC)C(C)C	2.324